Computed proton affinities of O=C(F)COC(F)(F)F (isolated molecules, 298.15 K, machine-learned potential, ±0.5 kcal/mol):

ion formed,atom,proton affinity (kcal/mol)
[OH+]=C(F)COC(F)(F)F,O,166.4
O=C(F)C[OH+]C(F)(F)F,O,157.7